Vibrations, calculated (isolated molecules, harmonic)

C=C(/C=C\c1ccc([N+](=O)[O-])cc1)CCO, C12H13NO3

Harmonic vibrations (cm^-1): 28, 36, 46, 67, 76, 121, 139, 148, 222, 247, 284, 313, 360, 378, 392, 422, 436, 471, 485, 529, 597, 624, 637, 685, 713, 733, 763, 781, 791, 851, 861, 871, 887, 899, 936, 967, 990, 994, 1007, 1010, 1033, 1063, 1098, 1120, 1133, 1194, 1198, 1208, 1215, 1251, 1287, 1321, 1338, 1357, 1373, 1385, 1427, 1433, 1440, 1455, 1484, 1524, 1533, 1582, 1644, 1648, 1678, 1684, 2998, 3041, 3101, 3108, 3136, 3143, 3160, 3189, 3197, 3233, 3235, 3236, 3784
Zero-point energy: 607 kJ/mol
Entropy at 298.15 K (vibrations below 60 cm^-1 counted as 60): 516.9 J/(mol K)
Rotational constants (GHz): 1.035, 0.277, 0.240

C=C(/C=C/c1ccccc1)C(C)=O, C12H12O

Harmonic vibrations (cm^-1): 18, 45, 63, 98, 101, 161, 222, 246, 266, 350, 374, 408, 446, 490, 502, 581, 607, 627, 645, 701, 711, 764, 776, 852, 871, 875, 930, 941, 966, 987, 994, 1003, 1008, 1017, 1050, 1050, 1102, 1141, 1173, 1201, 1234, 1281, 1321, 1336, 1360, 1377, 1405, 1443, 1482, 1485, 1489, 1533, 1626, 1649, 1654, 1687, 1740, 3052, 3125, 3140, 3161, 3167, 3172, 3183, 3192, 3197, 3203, 3210, 3253
Zero-point energy: 535 kJ/mol
Entropy at 298.15 K (vibrations below 60 cm^-1 counted as 60): 464.7 J/(mol K)
Rotational constants (GHz): 2.402, 0.320, 0.288

C=C(/C=C\c1ccccc1)C(C)=O, C12H12O

Harmonic vibrations (cm^-1): 42, 48, 68, 92, 94, 180, 200, 246, 319, 338, 394, 415, 471, 488, 539, 575, 627, 638, 683, 710, 713, 744, 770, 797, 847, 864, 936, 946, 970, 988, 994, 1009, 1014, 1017, 1042, 1049, 1102, 1162, 1174, 1199, 1201, 1242, 1324, 1341, 1358, 1388, 1405, 1454, 1481, 1481, 1485, 1531, 1618, 1630, 1651, 1679, 1746, 3054, 3131, 3147, 3150, 3161, 3166, 3175, 3186, 3193, 3201, 3211, 3251
Zero-point energy: 536 kJ/mol
Entropy at 298.15 K (vibrations below 60 cm^-1 counted as 60): 459.7 J/(mol K)
Rotational constants (GHz): 1.441, 0.609, 0.528